Bonds broken and formed (computed, gas phase, 298.15 K, bond dissociation enthalpies in kJ/mol, ±1.9 kJ/mol)

Fc1cnc(Cl)nc1 + [H][H] -> Cl + Fc1cncnc1; broken Cl-C in Fc1cnc(Cl)nc1 391.6, H-H in [H][H] 435.4; formed Cl-H in Cl 431.1, C-H in Fc1cncnc1 461.5; ΔH 827.0 - 892.6 = -65.6 kJ/mol

Fc1cncnc1 + [H][H] -> c1cncnc1 + F; broken C-F in Fc1cncnc1 522.1, H-H in [H][H] 435.4; formed C-H in c1cncnc1 477.4, F-H in F 570.3; ΔH 957.5 - 1047.7 = -90.2 kJ/mol